Conformers of C=Cc1ccc(CN)o1 (computed, gas phase, atoms numbered as in the SMILES, hydrogens last, from a machine-learned potential, ±0.4 kJ/mol)

conformer: shape | energy above the lowest (kJ/mol)
- 1: C1-C2-C3-C4 -180°; C5-C6-C7-N8 113°; C6-C7-N8-H17 -57° | 0.00
- 2: C1-C2-C3-C4 179°; C5-C6-C7-N8 114°; C6-C7-N8-H17 57° | 5.40
- 3: C1-C2-C3-C4 2°; C5-C6-C7-N8 -112°; C6-C7-N8-H17 55° | 5.82
- 4: C1-C2-C3-C4 -1°; C5-C6-C7-N8 15°; C6-C7-N8-H17 69° | 9.95